Heats of reaction (calculated, gas phase, 298.15 K, machine-learned potential, ±0.6 kcal/mol)

reaction: reaction enthalpy (kcal/mol); Gibbs energy of reaction (kcal/mol); log10 K
c1n[nH]c2c1OCC2 + chlorine (ClCl) = ClC1Cc2[nH]ncc2O1 + hydrogen chloride (Cl): -31.9; -31.3; 22.9
c1n[nH]c2c1OCC2 + chlorine (ClCl) = ClC1COc2cn[nH]c21 + hydrogen chloride (Cl): -29.5; -29.0; 21.2